**Reaction energies (computed, gas phase, 298.15 K, ±2 to 5 kJ/mol)**

reaction: type, heat of reaction (kJ/mol)
C[Si](C)(C)C(CN)C[N+](=O)[O-] + ClCl ⇌ C[Si](C)(CCl)C(CN)C[N+](=O)[O-] + Cl: chlorination of a saturated carbon, -109.7
C[Si](C)(C)C(CN)C[N+](=O)[O-] + 3 [H][H] ⇌ C[Si](C)(C)C(CN)CN + 2 O: reduction of the nitro group with hydrogen, -423.6
C[Si](C)(C)C(CN)C[N+](=O)[O-] + C ⇌ CCN + C[Si](C)(C)CC[N+](=O)[O-]: exchange of groups with methane, 12.6
C[Si](C)(C)C(CN)C[N+](=O)[O-] + C ⇌ CC[N+](=O)[O-] + C[Si](C)(C)CCN: exchange of groups with methane, 15.4
CCOC1(C#CSC)CC2CCCCC2CN1[Si](C)(C)C + C ⇌ CC + COC1(C#CSC)CC2CCCCC2CN1[Si](C)(C)C: exchange of groups with methane, 38.1
CCOC1(C#CSC)CC2CCCCC2CN1[Si](C)(C)C + ClCl ⇌ CCOC1(C#CSCCl)CC2CCCCC2CN1[Si](C)(C)C + Cl: chlorination of a saturated carbon, -96.5
CCOC1(C#CSC)CC2CCCCC2CN1[Si](C)(C)C + [H][H] ⇌ CCOC1(C=CSC)CC2CCCCC2CN1[Si](C)(C)C: hydrogenation of the C#C bond to C=C, -146.6
CCOC1(C#CSC)CC2CCCCC2CN1[Si](C)(C)C + ClCl ⇌ CCOC1(C#CSC)CC2CCCCC2C(Cl)N1[Si](C)(C)C + Cl: chlorination of a saturated carbon, -131.3
CC(=O)ON1CCC([N+](=O)[O-])CC1=O + 3 [H][H] ⇌ CC(=O)ON1CCC(N)CC1=O + 2 O: reduction of the nitro group with hydrogen, -444.4
CC(=O)ON1CCC([N+](=O)[O-])CC1=O + C ⇌ CC + O=CON1CCC([N+](=O)[O-])CC1=O: exchange of groups with methane, 47.9
CC(=O)ON1CCC([N+](=O)[O-])CC1=O + ClCl ⇌ CC(=O)ON1CC(Cl)C([N+](=O)[O-])CC1=O + Cl: chlorination of a saturated carbon, -113.6
CC(=O)ON1CCC([N+](=O)[O-])CC1=O + ClCl ⇌ CC(=O)ON1CCC([N+](=O)[O-])C(Cl)C1=O + Cl: chlorination of a saturated carbon, -102.1
NCc1cccc(N)c1SCC(N)=O + C ⇌ CCSc1c(N)cccc1CN + NC=O: exchange of groups with methane, 37.2
NCc1cccc(N)c1SCC(N)=O + ClCl ⇌ NCc1cc(Cl)cc(N)c1SCC(N)=O + Cl: chlorination of the aromatic ring, -133.5
NCc1cccc(N)c1SCC(N)=O + O[N+](=O)[O-] ⇌ NCc1ccc([N+](=O)[O-])c(N)c1SCC(N)=O + O: nitration of the aromatic ring with nitric acid, -129.1
NCc1cccc(N)c1SCC(N)=O + O ⇌ N + NCc1cccc(N)c1SCC(=O)O: hydrolysis of the C(=O)-N bond, 3.1
OC(Cc1ccccc1)CC(F)(F)F + ClCl ⇌ OC(Cc1ccc(Cl)cc1)CC(F)(F)F + Cl: chlorination of the aromatic ring, -121.1
OC(Cc1ccccc1)CC(F)(F)F ⇌ O=C(Cc1ccccc1)CC(F)(F)F + [H][H]: loss of hydrogen from the alcohol, 74.1
OC(Cc1ccccc1)CC(F)(F)F ⇌ FC(F)(F)CC=Cc1ccccc1 + O: loss of water, 36.9
OC(Cc1ccccc1)CC(F)(F)F + C ⇌ CCC(F)(F)F + OCCc1ccccc1: exchange of groups with methane, 20.7
C=Cc1c[nH]c(N(C)C)n1 + BrBr ⇌ CN(C)c1nc(C(Br)CBr)c[nH]1: addition of bromine to the C=C bond, -113.5
C=Cc1c[nH]c(N(C)C)n1 + ClCl ⇌ C=Cc1nc(N(C)C)[nH]c1Cl + Cl: chlorination of the aromatic ring, -112.7
C=Cc1c[nH]c(N(C)C)n1 + ClCl ⇌ C=Cc1c[nH]c(N(C)CCl)n1 + Cl: chlorination of a saturated carbon, -138.7
C=Cc1c[nH]c(N(C)C)n1 + O ⇌ CN(C)c1nc(CCO)c[nH]1: addition of water to the C=C bond, -37.3
CC(=O)CCC(=O)OC(C)C + C ⇌ CC + CC(C)OC(=O)CCC=O: exchange of groups with methane, 43.4
CC(=O)CCC(=O)OC(C)C + C ⇌ CC=O + CCCC(=O)OC(C)C: exchange of groups with methane, 46.8
CC(=O)CCC(=O)OC(C)C + NO ⇌ CC(CCC(=O)OC(C)C)=NO + O: oxime formation, -38.6
CC(=O)CCC(=O)OC(C)C + C#N ⇌ CC(C)OC(=O)CCC(C)(O)C#N: addition of hydrogen cyanide to the carbonyl group, -49.2
CC(C)CNC(=O)Cc1ccccc1 + C ⇌ CCC + CCNC(=O)Cc1ccccc1: exchange of groups with methane, 21.5
CC(C)CNC(=O)Cc1ccccc1 + ClCl ⇌ CC(C)CNC(=O)C(Cl)c1ccccc1 + Cl: chlorination of a saturated carbon, -112.8
CC(C)CNC(=O)Cc1ccccc1 + ClCl ⇌ CC(C)CNC(=O)Cc1ccccc1Cl + Cl: chlorination of the aromatic ring, -126.0
CC(C)CNC(=O)Cc1ccccc1 + O[N+](=O)[O-] ⇌ CC(C)CNC(=O)Cc1ccccc1[N+](=O)[O-] + O: nitration of the aromatic ring with nitric acid, -124.4
N#CCCC(N)C(N)=O + C ⇌ CC(N)C(N)=O + CCC#N: exchange of groups with methane, 14.2
N#CCCC(N)C(N)=O + O ⇌ NC(=O)CCC(N)C(N)=O: addition of water to the C≡N bond, -77.7
N#CCCC(N)C(N)=O + C ⇌ CC(N)=O + N#CCCCN: exchange of groups with methane, 28.2
N#CCCC(N)C(N)=O + O ⇌ N + N#CCCC(N)C(=O)O: hydrolysis of the C(=O)-N bond, 11.8
CC(=O)NC(C)CO + ClCl ⇌ CC(=O)NC(C)(Cl)CO + Cl: chlorination of a saturated carbon, -129.3
CC(=O)NC(C)CO ⇌ C=C(C)NC(C)=O + O: loss of water, 33.8
CC(=O)NC(C)CO ⇌ CC(=O)NC(C)C=O + [H][H]: loss of hydrogen from the alcohol, 74.7
CC(=O)NC(C)CO + C ⇌ CC + CC(=O)NCCO: exchange of groups with methane, 22.1